Calculated isomers (isolated molecules, 298.15 K)

C8H9F3O4 (±0.7 kcal/mol):

isomer	enthalpy above the lowest of these (kcal/mol)
C=C[C@@H](OC(=O)COC(F)(F)F)[C@@H]1CO1	24.9
O[C@H](COC(F)(F)F)[C@@H](O)c1ccco1	0.0

C7H9ClO (±0.19 kcal/mol):

isomer	enthalpy above the lowest of these (kcal/mol)
C#C[C@@H]1COC[C@@H](Cl)C1	0.9
C#C[C@@H]1COC[C@H](Cl)C1	0.0

C17H19NO (±0.8 kcal/mol):

isomer	enthalpy above the lowest of these (kcal/mol)
CCOc1ccccc1N[C@@H]1CCc2ccccc21	30.5
C[C@@H](Nc1ccccc1)[C@H]1OCCc2ccccc21	29.4
c1ccc(CCc2ccnc3c2OCCCC3)cc1	27.4
O=C(C[C@@H]1CCCNC1)c1cccc2ccccc12	23.2
CC(C)(C)c1ccnc(C(=O)Cc2ccccc2)c1	21.1
CC(C)(C)c1ccccc1NC(=O)c1ccccc1	14.2
CC(=O)[C@@H]1Cc2ccc3ccc(C(C)C)nc3c2C1	9.8
O=C(Nc1cccc2ccccc12)C1CCCCC1	2.6
O=C(NC1CCCCC1)c1ccc2ccccc2c1	0.0

C7H10N2O3 (±0.2 kcal/mol):

isomer	enthalpy above the lowest of these (kcal/mol)
N#C[C@@H](NO)O[C@@H]1CC[C@@H]1C=O	4.6
N#C[C@@H](NO)O[C@@H]1CC[C@H]1C=O	1.6
N#C[C@@H](NO)O[C@H]1CC[C@H]1C=O	1.1
N#C[C@@H](NO)O[C@H]1CC[C@@H]1C=O	0.0

C12H13N3O4S (±0.9 kcal/mol):

isomer	enthalpy above the lowest of these (kcal/mol)
O=C(OCc1cncnc1[N+](=O)[O-])[C@@H]1C[C@@H]2CCS[C@@H]21	83.0
CO[C@@]1(S(=O)(=O)c2ccccc2C)Cc2nn[nH]c2O1	71.1
CCOc1ccc(O)c(S(=O)(=O)c2cnncn2)c1C	59.2
O=S(=O)(c1ncnc2ncoc12)[C@@H]1C[C@H]2CCCO[C@H]21	54.4
Cn1cnnc1S(=O)(=O)CCc1ccccc1C(=O)O	15.9
CS(=O)(=O)c1ccc(C(=O)Nc2c[nH]c(CO)c2)nc1	11.9
C[C@@H](Oc1nc2c(o1)C[C@H](C(=O)O)CC2)c1cnsn1	0.6
Nc1cc(Sc2cncc(OC(=O)O)c2)c(CCO)[nH]1	0.0

C15H22O (±0.3 kcal/mol):

isomer	enthalpy above the lowest of these (kcal/mol)
C#C[C@@H]1CC[C@@H]2[C@H](CC[C@H]3CC[C@@]32OC)C1	10.1
C#C[C@@H]1CC[C@@H]2[C@@H](CC[C@H]3CC[C@@]32OC)C1	7.0
C#C[C@@H]1CC[C@@H]2[C@@H](CC[C@@H]3CC[C@@]32OC)C1	1.8
C#C[C@@H]1CC[C@@H]2[C@H](CC[C@@H]3CC[C@@]32OC)C1	0.0